Enthalpies of homolysis, calculated (isolated molecules, 298.15 K, machine-learned potential, ±2 kJ/mol)

O=C(OCBr)c1cccc(S)c1:

bond: radicals formed | enthalpy of homolysis (kJ/mol)
C-H: O=C(OCBr)c1[c]c(S)ccc1 + [H] (hydrogen atom) | 481
C-H: O=C(OCBr)c1[c]ccc(S)c1 + [H] (hydrogen atom) | 479
C-H: O=C(OCBr)c1cc[c]c(S)c1 + [H] (hydrogen atom) | 474
C-H: O=C(OCBr)c1c[c]cc(S)c1 + [H] (hydrogen atom) | 474
C-C: O=[C]OCBr + Sc1c[c]ccc1 | 454
C-H: O=C(O[CH]Br)c1cccc(S)c1 + [H] (hydrogen atom) | 415
C-O: O=[C]c1cccc(S)c1 + [O]CBr | 405
C-S: O=C(OCBr)c1c[c]ccc1 + [SH] (sulfanyl radical) | 368
C-O: [O]C(=O)c1cccc(S)c1 + [CH2]Br | 363
S-H: O=C(OCBr)c1cccc([S])c1 + [H] (hydrogen atom) | 340
C-Br: [CH2]OC(=O)c1cccc(S)c1 + [Br] (bromine atom) | 283

O=C(OCBr)c1cccc([N+](=O)[O-])c1:

C-H: O=C(OCBr)c1[c]c([N+](=O)[O-])ccc1 + [H] (hydrogen atom) | 494
C-H: O=C(OCBr)c1cc[c]c([N+](=O)[O-])c1 + [H] (hydrogen atom) | 485
C-H: O=C(OCBr)c1[c]ccc([N+](=O)[O-])c1 + [H] (hydrogen atom) | 479
C-H: O=C(OCBr)c1c[c]cc([N+](=O)[O-])c1 + [H] (hydrogen atom) | 477
C-C: O=[C]OCBr + O=[N+]([O-])c1c[c]ccc1 | 451
C-H: O=C(O[CH]Br)c1cccc([N+](=O)[O-])c1 + [H] (hydrogen atom) | 415
C-O: O=[C]c1cccc([N+](=O)[O-])c1 + [O]CBr | 406
C-O: [O]C(=O)c1cccc([N+](=O)[O-])c1 + [CH2]Br | 366
C-N: O=C(OCBr)c1c[c]ccc1 + O=[N+][O-] | 302
C-Br: [CH2]OC(=O)c1cccc([N+](=O)[O-])c1 + [Br] (bromine atom) | 281

O=C(OCBr)c1ccccc1:

C-H: O=C(OCBr)c1[c]cccc1 + [H] (hydrogen atom) | 481
C-H: O=C(OCBr)c1c[c]ccc1 + [H] (hydrogen atom) | 473
C-H: O=C(OCBr)c1cc[c]cc1 + [H] (hydrogen atom) | 472
C-C: O=[C]OCBr + [c]1ccccc1 (phenyl radical) | 455
C-H: O=C(O[CH]Br)c1ccccc1 + [H] (hydrogen atom) | 415
C-O: O=[C]c1ccccc1 + [O]CBr | 405
C-O: [O]C(=O)c1ccccc1 + [CH2]Br | 362
C-Br: [CH2]OC(=O)c1ccccc1 + [Br] (bromine atom) | 284

O=C(OCC(F)(F)F)c1cccc(Br)c1:

C-F: O=C(OC[C](F)F)c1cccc(Br)c1 + [F] (fluorine atom) | 532
C-H: O=C(OCC(F)(F)F)c1[c]c(Br)ccc1 + [H] (hydrogen atom) | 483
C-H: O=C(OCC(F)(F)F)c1[c]ccc(Br)c1 + [H] (hydrogen atom) | 480
C-H: O=C(OCC(F)(F)F)c1cc[c]c(Br)c1 + [H] (hydrogen atom) | 478
C-H: O=C(OCC(F)(F)F)c1c[c]cc(Br)c1 + [H] (hydrogen atom) | 474
C-C: O=[C]OCC(F)(F)F + Brc1c[c]ccc1 | 455
C-O: O=[C]c1cccc(Br)c1 + [O]CC(F)(F)F | 420
C-H: O=C(O[CH]C(F)(F)F)c1cccc(Br)c1 + [H] (hydrogen atom) | 418
C-C: [CH2]OC(=O)c1cccc(Br)c1 + F[C](F)F | 402
C-O: [O]C(=O)c1cccc(Br)c1 + [CH2]C(F)(F)F | 370
C-Br: O=C(OCC(F)(F)F)c1c[c]ccc1 + [Br] (bromine atom) | 342